Conformers (calculated, gas phase, atoms numbered as in the SMILES, hydrogens last, ±0.004 eV)

C[Si](C)(CC#Cc1ccc2cn[nH]c2c1)c1cc[nH]c1

conformer: shape | ΔE (eV)
1: C1-Si2-C4-C5 -178°; C1-Si2-C16-C17 5° | 0.000
2: C1-Si2-C4-C5 -180°; C1-Si2-C16-C17 178° | 0.002
3: C1-Si2-C4-C5 179°; C1-Si2-C16-C17 -19° | 0.007
4: C1-Si2-C4-C5 -63°; C1-Si2-C16-C17 175° | 0.012
5: C1-Si2-C4-C5 -175°; C1-Si2-C16-C17 47° | 0.014

CCCc1c[nH]nc1Nc1nccc2c1CCCC2

1: C1-C2-C3-C4 -60°; C2-C3-C4-C5 125°; N7-C8-N9-C10 125°; C8-N9-C10-N11 10° | 0.000
2: C1-C2-C3-C4 178°; C2-C3-C4-C5 124°; N7-C8-N9-C10 128°; C8-N9-C10-N11 8° | 0.001
3: C1-C2-C3-C4 173°; C2-C3-C4-C5 68°; N7-C8-N9-C10 -122°; C8-N9-C10-N11 -12° | 0.016
4: C1-C2-C3-C4 179°; C2-C3-C4-C5 24°; N7-C8-N9-C10 120°; C8-N9-C10-N11 10° | 0.024
5: C1-C2-C3-C4 179°; C2-C3-C4-C5 17°; N7-C8-N9-C10 148°; C8-N9-C10-N11 131° | 0.070

CC(=O)O[C@@H](O)CC(=O)C[C@@H]1CO1

1: C1-C2-O4-C5 175°; C2-O4-C5-O6 69°; O4-C5-O6-H18 -71°; O4-C5-C7-C8 69°; C5-C7-C8-O9 9°; hydrogen bond O6-H···O3 2.17 Å | 0.000
2: C1-C2-O4-C5 177°; C2-O4-C5-O6 67°; O4-C5-O6-H18 -72°; O4-C5-C7-C8 59°; C5-C7-C8-O9 64°; hydrogen bond O6-H···O3 2.16 Å | 0.003
3: C1-C2-O4-C5 179°; C2-O4-C5-O6 65°; O4-C5-O6-H18 -71°; O4-C5-C7-C8 177°; C5-C7-C8-O9 -80°; hydrogen bond O6-H···O3 2.14 Å | 0.007
4: C1-C2-O4-C5 176°; C2-O4-C5-O6 69°; O4-C5-O6-H18 -72°; O4-C5-C7-C8 62°; C5-C7-C8-O9 60°; hydrogen bond O6-H···O3 2.20 Å | 0.008
5: C1-C2-O4-C5 177°; C2-O4-C5-O6 67°; O4-C5-O6-H18 -72°; O4-C5-C7-C8 62°; C5-C7-C8-O9 50°; hydrogen bond O6-H···O3 2.17 Å | 0.022

COC(=O)[C@@H]1SCC[C@@]2([C@@H](O)C(F)(F)F)NCCC[C@]12Cl

1: C1-O2-C3-O4 -5°; O2-C3-C5-S6 -74°; C8-C9-C10-O11 -57°; C9-C10-O11-H31 -93°; C9-C10-C12-F13 171°; C3 on C5 axial; C10 on C9 axial; N16 on C9 equatorial; C19 on C20 equatorial; Cl21 on C20 axial; C8 on C9 equatorial; C10 on C9 axial; Cl21 on C20 axial; C5 on C20 equatorial; hydrogen bond O11-H···O4 1.70 Å | 0.000
2: C1-O2-C3-O4 -5°; O2-C3-C5-S6 -88°; C8-C9-C10-O11 -32°; C9-C10-O11-H31 -92°; C9-C10-C12-F13 -54°; hydrogen bond O11-H···O4 1.75 Å | 0.108
3: C1-O2-C3-O4 -4°; O2-C3-C5-S6 -2°; C8-C9-C10-O11 -89°; C9-C10-O11-H31 58°; C9-C10-C12-F13 161° | 0.108
4: C1-O2-C3-O4 2°; O2-C3-C5-S6 -134°; C8-C9-C10-O11 63°; C9-C10-O11-H31 46°; C9-C10-C12-F13 -68°; hydrogen bond O11-H···N16 2.06 Å | 0.147

COC(=O)[C@@H]1SCC[C@@]2([C@H](O)C(F)(F)F)NCCC[C@@]12Cl

1: C1-O2-C3-O4 -1°; O2-C3-C5-S6 64°; C8-C9-C10-O11 155°; C9-C10-O11-H31 -15°; C9-C10-C12-F13 172°; C3 on C5 axial; C10 on C9 axial; N16 on C9 equatorial; C19 on C20 axial; Cl21 on C20 equatorial; C8 on C9 axial; C10 on C9 equatorial; Cl21 on C20 axial; C5 on C20 equatorial; hydrogen bond O11-H···N16 1.92 Å | 0.000
2: C1-O2-C3-O4 0°; O2-C3-C5-S6 28°; C8-C9-C10-O11 61°; C9-C10-O11-H31 180°; C9-C10-C12-F13 41°; C3 on C5 equatorial; C10 on C9 equatorial; N16 on C9 axial; C19 on C20 equatorial; Cl21 on C20 axial; C8 on C9 equatorial; C10 on C9 axial; Cl21 on C20 equatorial; C5 on C20 axial | 0.049
3: C1-O2-C3-O4 0°; O2-C3-C5-S6 43°; C8-C9-C10-O11 -166°; C9-C10-O11-H31 164°; C9-C10-C12-F13 69°; C3 on C5 equatorial; C10 on C9 equatorial; N16 on C9 axial; C19 on C20 equatorial; Cl21 on C20 axial; C8 on C9 equatorial; C10 on C9 axial; Cl21 on C20 equatorial; C5 on C20 axial | 0.101
4: C1-O2-C3-O4 -3°; O2-C3-C5-S6 -83°; C8-C9-C10-O11 158°; C9-C10-O11-H31 158°; C9-C10-C12-F13 -72° | 0.207
5: C1-O2-C3-O4 -1°; O2-C3-C5-S6 52°; C8-C9-C10-O11 -167°; C9-C10-O11-H31 158°; C9-C10-C12-F13 71° | 0.243

COC(=O)[C@@H]1SCC[C@]2([C@@H](O)C(F)(F)F)NCCC[C@@]12Cl

1: C1-O2-C3-O4 -1°; O2-C3-C5-S6 37°; C8-C9-C10-O11 163°; C9-C10-O11-H31 -173°; C9-C10-C12-F13 173°; C3 on C5 equatorial; C10 on C9 axial; N16 on C9 equatorial; C19 on C20 equatorial; Cl21 on C20 axial; C8 on C9 equatorial; C10 on C9 axial; Cl21 on C20 axial; C5 on C20 equatorial | 0.000
2: C1-O2-C3-O4 0°; O2-C3-C5-S6 24°; C8-C9-C10-O11 -74°; C9-C10-O11-H31 -17°; C9-C10-C12-F13 55°; C3 on C5 equatorial; C10 on C9 axial; N16 on C9 equatorial; C19 on C20 equatorial; Cl21 on C20 axial; C8 on C9 equatorial; C10 on C9 axial; Cl21 on C20 axial; C5 on C20 equatorial; hydrogen bond O11-H···N16 1.82 Å | 0.044
3: C1-O2-C3-O4 0°; O2-C3-C5-S6 31°; C8-C9-C10-O11 -163°; C9-C10-O11-H31 45°; C9-C10-C12-F13 -50°; hydrogen bond O11-H···N16 2.02 Å | 0.173
4: C1-O2-C3-O4 -3°; O2-C3-C5-S6 25°; C8-C9-C10-O11 -159°; C9-C10-O11-H31 34°; C9-C10-C12-F13 71°; hydrogen bond O11-H···N16 1.90 Å | 0.186
5: C1-O2-C3-O4 -1°; O2-C3-C5-S6 34°; C8-C9-C10-O11 145°; C9-C10-O11-H31 -173°; C9-C10-C12-F13 172° | 0.210